# Isomers of C6H6ClNOS, computed (isolated molecules, 298.15 K, ±0.5 kcal/mol)

isomer,enthalpy above the lowest of these (kcal/mol)
O/N=C(/CCl)c1cccs1,45.4
CC(=O)Nc1ccc(Cl)s1,5.6
C[S@@](=O)c1cccnc1Cl,28.2
O/N=C(\Cl)Cc1cccs1,46.9
O=N[C@@H](CCl)c1cccs1,64.7
CC(=O)Nc1cscc1Cl,0.0